Computed heats of reaction (gas phase, 298.15 K, machine-learned potential, ±3 kJ/mol)

{"reaction": "N#Cc1ccc(CPCl)cc1 + O → NC(=O)c1ccc(CPCl)cc1", "type": "addition of water to the C≡N bond", "delta_h_kj_per_mol": -73}
{"reaction": "N#Cc1ccc(CPCl)cc1 + ClCl → N#Cc1ccc(CPCl)c(Cl)c1 + Cl", "type": "chlorination of the aromatic ring", "delta_h_kj_per_mol": -122}
{"reaction": "N#Cc1ccc(PCCO)cc1 → C=CPc1ccc(C#N)cc1 + O", "type": "loss of water", "delta_h_kj_per_mol": 40}
{"reaction": "N#Cc1ccc(PCCO)cc1 + C → C#N + Cc1ccc(PCCO)cc1", "type": "exchange of groups with methane", "delta_h_kj_per_mol": 36}